## Calculated acidities (gas phase, 298.15 K, from a machine-learned potential, ±0.02 eV)

### CN(CF)C(=O)C[N+](=O)[O-]

ion formed                    atom  deprotonation enthalpy (eV)
CN(CF)C(=O)[CH-][N+](=O)[O-]  C     14.452

### CN(CF)C(=O)Cc1ccco1

ion formed               atom  deprotonation enthalpy (eV)
CN(CF)C(=O)[CH-]c1ccco1  C     15.163

### CN(CN)C(=O)CBr

ion formed          atom  deprotonation enthalpy (eV)
CN(CN)C(=O)[CH-]Br  C     15.730
CN(C[NH-])C(=O)CBr  N     16.197

### CN(CN)C(=O)CC(F)(F)F

ion formed                atom  deprotonation enthalpy (eV)
CN(CN)C(=O)[CH-]C(F)(F)F  C     15.308
CN(C[NH-])C(=O)CC(F)(F)F  N     16.131

### CN(CN)C(=O)CC(N)=O

ion formed              atom  deprotonation enthalpy (eV)
CN(CN)C(=O)[CH-]C(N)=O  C     15.137
CN(CN)C(=O)CC([NH-])=O  N     15.260
CN(C[NH-])C(=O)CC(N)=O  N     16.149

### CN(CN)C(=O)CC1CC1

ion formed             atom  deprotonation enthalpy (eV)
CN(CN)C(=O)[CH-]C1CC1  C     15.998
CN(C[NH-])C(=O)CC1CC1  N     16.469

### CN(CN)C(=O)CCl

ion formed          atom  deprotonation enthalpy (eV)
CN(CN)C(=O)[CH-]Cl  C     15.737
CN(C[NH-])C(=O)CCl  N     16.238

### CN(CN)C(=O)CF

ion formed         atom  deprotonation enthalpy (eV)
CN(CN)C(=O)[CH-]F  C     16.097
CN(C[NH-])C(=O)CF  N     16.365